Deprotonation enthalpies, computed (isolated molecules, 298.15 K, machine-learned potential, ±0.6 kcal/mol)

**CCC1CCC(=O)C(C(=O)O)C1**

ion formed	atom	deprotonation enthalpy (kcal/mol)
CCC1CCC(=O)[C-](C(=O)O)C1	C	331.1
CCC1CCC(=O)C(C(=O)[O-])C1	O	334.9

**CCC1CCC(=O)C(C(C)(C)C)C1**

ion formed	atom	deprotonation enthalpy (kcal/mol)
CCC1CCC(=O)[C-](C(C)(C)C)C1	C	364.1
CCC1C[CH-]C(=O)C(C(C)(C)C)C1	C	365.5